**Geometry and vibrations of C=C[C@@H](CC)C[C@H](C=C)c1ccc(F)cc1, C15H19F (computed, isolated molecules, Å, at the energy minimum)**

Frequencies (harmonic, cm-1): 28, 37, 44, 64, 82, 95, 104, 133, 179, 200, 226, 237, 287, 313, 325, 361, 382, 422, 424, 435, 455, 503, 543, 574, 644, 669, 693, 731, 768, 776, 829, 837, 851, 860, 922, 934, 936, 952, 968, 969, 975, 1014, 1023, 1029, 1034, 1035, 1075, 1104, 1110, 1132, 1153, 1177, 1183, 1224, 1236, 1264, 1271, 1287, 1300, 1318, 1318, 1325, 1327, 1361, 1372, 1379, 1381, 1418, 1447, 1462, 1464, 1485, 1497, 1505, 1513, 1550, 1643, 1657, 1688, 1691, 3016, 3018, 3027, 3038, 3048, 3060, 3068, 3111, 3117, 3122, 3136, 3140, 3146, 3178, 3183, 3213, 3214, 3230, 3235
Zero-point energy: 787 kJ/mol
Entropy at 298.15 K (vibrations below 60 cm^-1 counted as 60): 546.4 J/(mol K)
Rotational constants (GHz): 0.598, 0.348, 0.276

35
C15H19F
C 1.6464 1.2215 1.9536
C 0.5307 0.5217 2.1559
C 0.1008 -0.6661 1.3489
C -0.0118 -1.9154 2.2287
C 1.3153 -2.3458 2.8354
C -1.2364 -0.3914 0.6556
C -1.1958 0.7667 -0.3518
C -2.5596 0.9915 -0.9417
C -3.2905 2.0862 -0.7403
C -0.1690 0.5298 -1.4392
C 0.8445 1.4579 -1.6677
C 1.7988 1.2588 -2.6611
C 1.7211 0.1115 -3.4262
F 2.6371 -0.0937 -4.3893
C 0.7301 -0.8344 -3.2351
C -0.2119 -0.6150 -2.2374
H 1.9030 2.0687 2.5737
H 2.3317 0.9585 1.1576
H -0.1385 0.8111 2.9633
H 0.8606 -0.8528 0.5831
H -0.7414 -1.7249 3.0213
H -0.4188 -2.7276 1.6217
H 1.7272 -1.5666 3.4749
H 1.2000 -3.2492 3.4325
H 2.0469 -2.5508 2.0532
H -1.5661 -1.3023 0.1476
H -1.9959 -0.1662 1.4099
H -0.9068 1.6737 0.1839
H -2.9548 0.1915 -1.5604
H -4.2718 2.1982 -1.1780
H -2.9199 2.9008 -0.1314
H 0.8921 2.3497 -1.0573
H 2.5868 1.9742 -2.8440
H 0.7045 -1.7169 -3.8568
H -0.9887 -1.3526 -2.0829